Conformers, calculated (gas phase, atoms numbered as in the SMILES, hydrogens last, from a machine-learned potential, ±0.1 kcal/mol):

CC(C)[C@@H]1N[C@@H]2[C@@H](Cl)CN[C@@H](C(C)(C)C)C[C@H]2O1:

| conformer | shape | relative energy (kcal/mol) |
| --- | --- | --- |
| 1 | C1-C2-C4-N5 -65°; N10-C11-C12-C13 178° | 0.00 |
| 2 | C1-C2-C4-N5 60°; N10-C11-C12-C13 178° | 0.13 |
| 3 | C1-C2-C4-N5 -69°; N10-C11-C12-C13 -63° | 0.46 |
| 4 | C1-C2-C4-N5 61°; N10-C11-C12-C13 -176° | 0.88 |
| 5 | C1-C2-C4-N5 -175°; N10-C11-C12-C13 -176° | 1.04 |

CC(C)[C@@H]1N[C@@H]2[C@H](Cl)CN[C@@H](C(C)(C)C)C[C@@H]2O1:

| conformer | shape | relative energy (kcal/mol) |
| --- | --- | --- |
| 1 | C1-C2-C4-N5 -61°; N10-C11-C12-C13 -175° | 0.00 |
| 2 | C1-C2-C4-N5 -179°; N10-C11-C12-C13 -175° | 0.19 |
| 3 | C1-C2-C4-N5 58°; N10-C11-C12-C13 69° | 1.65 |
| 4 | C1-C2-C4-N5 176°; N10-C11-C12-C13 63° | 1.81 |
| 5 | C1-C2-C4-N5 -69°; N10-C11-C12-C13 62° | 2.11 |